# Acidities (calculated, gas phase, 298.15 K, ±2 kJ/mol)

## CS(=O)(=O)c1cccc2ccc(N)cc12

ion formed: atom, deprotonation enthalpy (kJ/mol)
- CS(=O)(=O)c1cccc2ccc([NH-])cc12: N, 1459.9
- [CH2-]S(=O)(=O)c1cccc2ccc(N)cc12: C, 1520.4

## N=C(CS)c1cccs1

- N=C(C[S-])c1cccs1: S, 1417.1